Electron affinities of radicals, computed (isolated molecules, 298.15 K, machine-learned potential, ±3 kJ/mol)

radical: anion, electron affinity (kJ/mol)
CCOc1ccnc(CC(=O)c2cncc([NH])c2C)c1S: CCOc1ccnc(CC(=O)c2cncc([NH-])c2C)c1S, 199.0
CCOc1ccnc([CH]C(=O)c2cncc(N)c2C)c1S: CCOc1ccnc([CH-]C(=O)c2cncc(N)c2C)c1S, 241.6
CCOc1ccnc(CC(=O)c2cncc(N)c2C)c1[S]: CCOc1ccnc(CC(=O)c2cncc(N)c2C)c1[S-], 271.1
CCOc1ccnc(CC([O])c2nncc3ccccc23)c1: CCOc1ccnc(CC([O-])c2nncc3ccccc23)c1, 274.8